Conformers (computed, isolated molecules, atoms numbered as in the SMILES, hydrogens last, ±0.4 kJ/mol)

O=C(N[C@H]1CCN[C@H]2NCCC[C@@H]2C1)c1cnoc1

conformer	shape	energy above the lowest (kJ/mol)
1	O1-C2-N3-C4 5°; C2-N3-C4-C5 112°; O1-C2-C15-C16 178°; hydrogen bond N3-H···N7 2.19 Å	0.00
2	O1-C2-N3-C4 -4°; C2-N3-C4-C5 162°; O1-C2-C15-C16 -171°; N7 on C8 equatorial; C14 on C13 equatorial	3.06
3	O1-C2-N3-C4 -7°; C2-N3-C4-C5 143°; O1-C2-C15-C16 180°; hydrogen bond N3-H···N7 2.19 Å	5.09
4	O1-C2-N3-C4 -9°; C2-N3-C4-C5 148°; O1-C2-C15-C16 -177°; hydrogen bond N3-H···N7 2.20 Å	5.15
5	O1-C2-N3-C4 2°; C2-N3-C4-C5 74°; O1-C2-C15-C16 179°; N7 on C8 equatorial; C14 on C13 equatorial	8.96

O=C(N[C@H]1CCN[C@@H]2NCCC[C@H]2C1)c1cnoc1

conformer	shape	energy above the lowest (kJ/mol)
1	O1-C2-N3-C4 5°; C2-N3-C4-C5 83°; O1-C2-C15-C16 174°; N7 on C8 equatorial; C14 on C13 equatorial	0.00
2	O1-C2-N3-C4 -2°; C2-N3-C4-C5 -69°; O1-C2-C15-C16 -179°; N7 on C8 equatorial; C14 on C13 equatorial	0.32
3	O1-C2-N3-C4 -1°; C2-N3-C4-C5 162°; O1-C2-C15-C16 179°; N7 on C8 equatorial; C14 on C13 equatorial	3.74
4	O1-C2-N3-C4 5°; C2-N3-C4-C5 -60°; O1-C2-C15-C16 -8°; N7 on C8 equatorial; C14 on C13 equatorial	4.51
5	O1-C2-N3-C4 -4°; C2-N3-C4-C5 154°; O1-C2-C15-C16 -175°; N7 on C8 equatorial; C14 on C13 equatorial	9.91

O=C(N[C@H]1CCNCO1)NC1(S)CC1

conformer	shape	energy above the lowest (kJ/mol)
1	O1-C2-N3-C4 -16°; C2-N3-C4-C5 156°; O1-C2-N10-C11 -12°; C2-N10-C11-S12 -68°; N10-C11-S12-H25 70°; N3 on C4 equatorial	0.00
2	O1-C2-N3-C4 -13°; C2-N3-C4-C5 75°; O1-C2-N10-C11 169°; C2-N10-C11-S12 -68°; N10-C11-S12-H25 -64°; N3 on C4 axial	0.27
3	O1-C2-N3-C4 4°; C2-N3-C4-C5 80°; O1-C2-N10-C11 10°; C2-N10-C11-S12 68°; N10-C11-S12-H25 -70°; N3 on C4 equatorial	5.56
4	O1-C2-N3-C4 -10°; C2-N3-C4-C5 87°; O1-C2-N10-C11 161°; C2-N10-C11-S12 -65°; N10-C11-S12-H25 -70°; N3 on C4 equatorial	9.61
5	O1-C2-N3-C4 156°; C2-N3-C4-C5 96°; O1-C2-N10-C11 11°; C2-N10-C11-S12 69°; N10-C11-S12-H25 -69°; N3 on C4 axial	10.43

O=C(N[C@H]1CCNCS1)[C@H]1CCC[C@H]2CS[C@H]3OCC[C@H]3[C@@H]2O1

conformer	shape	energy above the lowest (kJ/mol)
1	O1-C2-N3-C4 -5°; C2-N3-C4-C5 133°; O1-C2-C10-C11 -44°	0.00
2	O1-C2-N3-C4 -7°; C2-N3-C4-C5 129°; O1-C2-C10-C11 -44°	0.25
3	O1-C2-N3-C4 0°; C2-N3-C4-C5 105°; O1-C2-C10-C11 59°	6.27
4	O1-C2-N3-C4 -11°; C2-N3-C4-C5 121°; O1-C2-C10-C11 28°	6.38
5	O1-C2-N3-C4 -180°; C2-N3-C4-C5 152°; O1-C2-C10-C11 -25°	7.00

O=C(N[C@H]1CCNCS1)[C@H]1CCC[C@H]2CS[C@@H]3OCC[C@@H]3[C@H]2O1

conformer	shape	energy above the lowest (kJ/mol)
1	O1-C2-N3-C4 8°; C2-N3-C4-C5 -54°; O1-C2-C10-C11 58°; hydrogen bond N3-H···O23 1.99 Å	0.00
2	O1-C2-N3-C4 7°; C2-N3-C4-C5 -64°; O1-C2-C10-C11 65°; hydrogen bond N3-H···O23 2.05 Å	0.72
3	O1-C2-N3-C4 -3°; C2-N3-C4-C5 105°; O1-C2-C10-C11 65°	2.76
4	O1-C2-N3-C4 -4°; C2-N3-C4-C5 115°; O1-C2-C10-C11 65°	3.16
5	O1-C2-N3-C4 -1°; C2-N3-C4-C5 92°; O1-C2-C10-C11 59°	3.20

O=C(N[C@H]1CCOC1)[C@]12CCCC[C@H]1NCCC2

conformer	shape	energy above the lowest (kJ/mol)
1	O1-C2-N3-C4 -3°; C2-N3-C4-C5 170°; O1-C2-C9-C10 -34°; hydrogen bond N3-H···N15 2.00 Å	0.00
2	O1-C2-N3-C4 -8°; C2-N3-C4-C5 171°; O1-C2-C9-C10 116°	9.28
3	O1-C2-N3-C4 -6°; C2-N3-C4-C5 131°; O1-C2-C9-C10 161°	10.87
4	O1-C2-N3-C4 -3°; C2-N3-C4-C5 -52°; O1-C2-C9-C10 112°	13.51
5	O1-C2-N3-C4 -4°; C2-N3-C4-C5 -51°; O1-C2-C9-C10 -18°	19.87